## Enthalpies of homolysis, calculated (isolated molecules, 298.15 K, some bonds left out, ±0.5 kcal/mol)

### NC(=O)C=CC1CCC1

bond: radicals formed, enthalpy of homolysis (kcal/mol)
C-N: amino radical ([NH2]) + O=[C]C=CC1CCC1, 97.5
C-C: N[C]=O + [CH]=CC1CCC1, 100.0
C-C: [CH]=CC(N)=O + [CH]1CCC1, 102.9
N-H: [NH]C(=O)C=CC1CCC1 + hydrogen atom ([H]), 112.1
C-H: NC(=O)[C]=CC1CCC1 + hydrogen atom ([H]), 110.5
C-H: NC(=O)C=[C]C1CCC1 + hydrogen atom ([H]), 108.5
C-H: NC(=O)C=C[C]1CCC1 + hydrogen atom ([H]), 82.3
C-H: NC(=O)C=CC1[CH]CC1 + hydrogen atom ([H]), 100.7
C-H: NC(=O)C=CC1C[CH]C1 + hydrogen atom ([H]), 100.3

### CS(=O)CC(=O)C=CO

C-S: methyl radical ([CH3]) + O=[S]CC(=O)C=CO, 55.4
C-S: C[S]=O + [CH2]C(=O)C=CO, 47.3
C-C: [CH2]S(C)=O + O=[C]C=CO, 87.4
C-C: CS(=O)C[C]=O + [CH]=CO, 109.1
C-O: [CH]=CC(=O)CS(C)=O + hydroxyl radical ([OH]), 119.4
C-H: [CH2]S(=O)CC(=O)C=CO + hydrogen atom ([H]), 101.8
C-H: CS(=O)[CH]C(=O)C=CO + hydrogen atom ([H]), 93.4
C-H: CS(=O)CC(=O)[C]=CO + hydrogen atom ([H]), 115.0
O-H: CS(=O)CC(=O)C=C[O] + hydrogen atom ([H]), 94.6

### CSCC1CCCOC1

C-S: methyl radical ([CH3]) + [S]CC1CCCOC1, 73.3
C-S: C[S] + [CH2]C1CCCOC1, 72.8
C-C: [CH2]SC + [CH]1CCCOC1, 82.4
C-H: [CH2]SCC1CCCOC1 + hydrogen atom ([H]), 93.8
C-H: CS[CH]C1CCCOC1 + hydrogen atom ([H]), 92.5
C-H: CSC[C]1CCCOC1 + hydrogen atom ([H]), 97.1
C-H: CSCC1[CH]CCOC1 + hydrogen atom ([H]), 99.5
C-H: CSCC1C[CH]COC1 + hydrogen atom ([H]), 100.3
C-H: CSCC1CC[CH]OC1 + hydrogen atom ([H]), 96.2
C-H: CSCC1[CH]OCCC1 + hydrogen atom ([H]), 96.2

### CCc1cc(S)ccn1

C-C: methyl radical ([CH3]) + [CH2]c1cc(S)ccn1, 79.3
C-C: ethyl radical ([CH2]C) + Sc1c[c]ncc1, 99.1
C-S: CCc1c[c]ccn1 + sulfanyl radical ([SH]), 87.7
C-H: [CH2]Cc1cc(S)ccn1 + hydrogen atom ([H]), 101.9
C-H: C[CH]c1cc(S)ccn1 + hydrogen atom ([H]), 87.8
C-H: CCc1[c]c(S)ccn1 + hydrogen atom ([H]), 112.9
S-H: CCc1cc([S])ccn1 + hydrogen atom ([H]), 83.8
C-H: CCc1cc(S)[c]cn1 + hydrogen atom ([H]), 113.7
C-H: CCc1cc(S)c[c]n1 + hydrogen atom ([H]), 106.8

### CC(O)O

C-C: methyl radical ([CH3]) + O[CH]O, 92.0
C-O: C[CH]O + hydroxyl radical ([OH]), 100.1
C-H: [CH2]C(O)O + hydrogen atom ([H]), 103.3
C-H: C[C](O)O + hydrogen atom ([H]), 95.9
O-H: CC([O])O + hydrogen atom ([H]), 106.0

### C=C(C)C=CCl

C-C: C=[C]C=CCl + methyl radical ([CH3]), 91.6
C-C: C=[C]C + [CH]=CCl, 114.5
C-Cl: [CH]=CC(=C)C + chlorine atom ([Cl]), 95.1
C-H: [CH]=C(C)C=CCl + hydrogen atom ([H]), 112.9
C-H: [CH2]C(=C)C=CCl + hydrogen atom ([H]), 91.1
C-H: C=C(C)[C]=CCl + hydrogen atom ([H]), 104.2
C-H: C=C(C)C=[C]Cl + hydrogen atom ([H]), 108.9